# Calculated reaction enthalpies from bond strengths (gas phase, 298.15 K, bond dissociation enthalpies in kJ/mol, ±3 kJ/mol)

NCCC(CO)c1ccc(C(F)(F)F)cc1 + CCl → C + NCCC(Cl)(CO)c1ccc(C(F)(F)F)cc1
Broken: H-C in NCCC(CO)c1ccc(C(F)(F)F)cc1 362, C-Cl in CCl 350
Formed: H-C in C 438, C-Cl in NCCC(Cl)(CO)c1ccc(C(F)(F)F)cc1 290
ΔH = 712 - 728 = -16 kJ/mol

NCCC([SiH3])CO + Br → NCBr + CC([SiH3])CO
Broken: C-C in NCCC([SiH3])CO 338, Br-H in Br 365
Formed: C-Br in NCBr 285, C-H in CC([SiH3])CO 412
ΔH = 703 - 697 = 6 kJ/mol

Nc1ccc(CC(CO)C(F)(F)F)cc1 + [H][H] → Nc1ccccc1 + CC(CO)C(F)(F)F
Broken: C-C in Nc1ccc(CC(CO)C(F)(F)F)cc1 438, H-H in [H][H] 435
Formed: C-H in Nc1ccccc1 475, C-H in CC(CO)C(F)(F)F 430
ΔH = 873 - 905 = -32 kJ/mol